# Vibrations, computed (gas phase, harmonic)

## COCC(=O)/N=C/c1ccc(N)cc1, C10H12N2O2

Harmonic vibrations (cm^-1): 32, 43, 57, 83, 129, 144, 175, 200, 234, 254, 321, 336, 360, 387, 421, 423, 489, 518, 538, 567, 592, 650, 717, 739, 813, 830, 846, 866, 928, 963, 973, 990, 1022, 1030, 1047, 1084, 1129, 1145, 1183, 1188, 1200, 1244, 1269, 1313, 1322, 1338, 1362, 1390, 1414, 1459, 1474, 1484, 1497, 1524, 1560, 1620, 1648, 1660, 1676, 1769, 2993, 3005, 3058, 3087, 3093, 3148, 3173, 3177, 3188, 3207, 3582, 3691
Zero-point energy: 550.7 kJ/mol
Entropy at 298.15 K (vibrations below 60 cm^-1 counted as 60): 489.3 J/(mol K)
Rotational constants (GHz): 2.992, 0.225, 0.213

## COC/C=N/C(=O)CBr, C5H8BrNO2

Harmonic vibrations (cm^-1): 22, 41, 74, 83, 118, 170, 200, 226, 346, 367, 458, 473, 561, 645, 782, 856, 885, 931, 970, 1046, 1106, 1128, 1173, 1187, 1230, 1234, 1270, 1307, 1362, 1404, 1462, 1478, 1491, 1504, 1516, 1723, 1766, 3005, 3027, 3063, 3067, 3094, 3119, 3151, 3205
Zero-point energy: 342.9 kJ/mol
Entropy at 298.15 K (vibrations below 60 cm^-1 counted as 60): 439.2 J/(mol K)
Rotational constants (GHz): 1.434, 0.677, 0.485

## COC/C=N/C(=O)CC(=O)O, C6H9NO4

Harmonic vibrations (cm^-1): 30, 34, 64, 84, 89, 130, 180, 208, 234, 329, 359, 391, 445, 481, 526, 598, 642, 662, 742, 871, 896, 915, 970, 976, 1052, 1116, 1164, 1172, 1183, 1190, 1231, 1265, 1305, 1310, 1360, 1404, 1409, 1448, 1478, 1490, 1507, 1519, 1719, 1776, 1813, 3003, 3023, 3068, 3075, 3081, 3092, 3139, 3150, 3768
Zero-point energy: 407.7 kJ/mol
Entropy at 298.15 K (vibrations below 60 cm^-1 counted as 60): 460.0 J/(mol K)
Rotational constants (GHz): 1.508, 0.703, 0.520

## COC/C=N\C(=O)CC(=O)O, C6H9NO4

Harmonic vibrations (cm^-1): 35, 58, 60, 85, 128, 154, 221, 240, 246, 314, 384, 404, 456, 547, 621, 648, 703, 753, 808, 849, 884, 918, 934, 982, 1047, 1071, 1140, 1177, 1189, 1215, 1247, 1261, 1270, 1340, 1410, 1418, 1454, 1460, 1481, 1500, 1504, 1517, 1729, 1750, 1839, 2977, 3013, 3017, 3060, 3080, 3130, 3160, 3166, 3506
Zero-point energy: 410.1 kJ/mol
Entropy at 298.15 K (vibrations below 60 cm^-1 counted as 60): 446.9 J/(mol K)
Rotational constants (GHz): 1.501, 0.997, 0.767

## COC/C=N\C(=O)CCCl, C6H10ClNO2

Harmonic vibrations (cm^-1): 30, 48, 64, 128, 141, 155, 180, 194, 262, 293, 311, 421, 490, 584, 629, 757, 758, 801, 830, 866, 914, 990, 1029, 1067, 1085, 1141, 1167, 1171, 1190, 1235, 1281, 1308, 1318, 1379, 1386, 1417, 1467, 1472, 1494, 1498, 1504, 1506, 1750, 1759, 3007, 3023, 3059, 3061, 3098, 3099, 3111, 3112, 3158, 3179
Zero-point energy: 421.0 kJ/mol
Entropy at 298.15 K (vibrations below 60 cm^-1 counted as 60): 446.8 J/(mol K)
Rotational constants (GHz): 1.834, 0.597, 0.565

## COC/C=N/C(=O)CN, C5H10N2O2

Harmonic vibrations (cm^-1): 28, 60, 73, 94, 111, 177, 199, 230, 264, 282, 352, 466, 496, 599, 690, 838, 894, 927, 947, 1008, 1056, 1122, 1144, 1172, 1180, 1190, 1198, 1238, 1255, 1356, 1382, 1396, 1418, 1464, 1480, 1501, 1502, 1519, 1680, 1715, 1772, 2972, 3001, 3043, 3051, 3060, 3074, 3092, 3150, 3510, 3586
Zero-point energy: 412.8 kJ/mol
Entropy at 298.15 K (vibrations below 60 cm^-1 counted as 60): 435.5 J/(mol K)
Rotational constants (GHz): 6.003, 0.539, 0.523